# Enthalpies of isomers (calculated, gas phase, 298.15 K)

## C13H12BrF3 (±3 kJ/mol)

| isomer | ΔH relative to the lowest isomer listed (kJ/mol) |
| --- | --- |
| FC(F)(F)c1ccc([C@@H]2CCC=C[C@H]2Br)cc1 | 0.0 |
| CC#CCC[C@@H](Br)c1ccc(C(F)(F)F)cc1 | 118.3 |

## C4H3FN4O (±0.8 kJ/mol)

| isomer | ΔH relative to the lowest isomer listed (kJ/mol) |
| --- | --- |
| O/N=C/c1nnncc1F | 0.0 |
| O/N=C\c1nnncc1F | 7.3 |

## C4H4N2O3 (±1.7 kJ/mol)

| isomer | ΔH relative to the lowest isomer listed (kJ/mol) |
| --- | --- |
| O=C1CC(=O)NC(=O)N1 | 0.0 |
| O=C[C@@H]1NC(=O)NC1=O | 83.5 |
| [N-]=[N+]=CC(=O)CC(=O)O | 254.2 |
| N#C[C@@H](C=O)C[N+](=O)[O-] | 493.8 |
| N#C/C=C/OC[N+](=O)[O-] | 550.7 |
| N#CCO/C=C/[N+](=O)[O-] | 573.2 |

## C11H12OS (±1 kJ/mol)

| isomer | ΔH relative to the lowest isomer listed (kJ/mol) |
| --- | --- |
| C(=C\[C@@H]1C[C@@H]1c1cccs1)/[C@@H]1CO1 | 0.0 |
| C(=C/[C@@H]1C[C@H]1c1cccs1)/[C@@H]1CO1 | 5.0 |
| C(=C/[C@H]1CO1)/[C@@H]1C[C@H]1c1cccs1 | 5.6 |
| C(=C/[C@@H]1C[C@@H]1c1cccs1)/[C@@H]1CO1 | 6.2 |

## C13H24BrN (±1 kJ/mol)

| isomer | ΔH relative to the lowest isomer listed (kJ/mol) |
| --- | --- |
| Br[C@@H]1CC[C@H](CCC[C@@H]2CCCCN2)C1 | 0.0 |
| Br[C@@H]1CC[C@@H](CCC[C@H]2CCCCN2)C1 | 1.5 |
| Br[C@@H]1CC[C@H](CCC[C@H]2CCCCN2)C1 | 6.2 |
| Br[C@@H]1CC[C@@H](CCC[C@@H]2CCCCN2)C1 | 7.3 |

## C7H12ClN7 (±1 kJ/mol)

| isomer | ΔH relative to the lowest isomer listed (kJ/mol) |
| --- | --- |
| NNCC[C@@]1(Cl)C[C@H]1/N=N/c1nc[nH]n1 | 0.0 |
| NNCC[C@@]1(Cl)C[C@@H]1/N=N/c1nc[nH]n1 | 13.7 |
| NNCC[C@@]1(Cl)C[C@@H]1/N=N\c1nc[nH]n1 | 44.4 |

## C7H10OS (±0.8 kJ/mol)

| isomer | ΔH relative to the lowest isomer listed (kJ/mol) |
| --- | --- |
| C#CC/C(C)=C/[S@@](C)=O | 0.0 |
| C#CC/C(C)=C\[S@@](C)=O | 0.4 |

## C10H19P (±0.9 kJ/mol)

| isomer | ΔH relative to the lowest isomer listed (kJ/mol) |
| --- | --- |
| C=CC[C@@H]1CC[C@H](P(C)C)C1 | 0.0 |
| C=CC[C@@H]1CC[C@@H](P(C)C)C1 | 0.1 |